# Reaction enthalpies from bond strengths, computed (gas phase, 298.15 K, bond dissociation enthalpies in kcal/mol, ±0.5 kcal/mol)

O=C1CC(C2CC2)CCN1F + Cl (hydrogen chloride) -> ClC1CC1 (chlorocyclopropane) + O=C1CCCCN1F; broken C-C in O=C1CC(C2CC2)CCN1F 98.7, Cl-H in Cl (hydrogen chloride) 103.0; formed C-Cl in ClC1CC1 (chlorocyclopropane) 91.7, C-H in O=C1CCCCN1F 99.3; ΔH 201.7 - 191.0 = 10.7 kcal/mol